## Bond lengths and angles, calculated (isolated molecules, atoms numbered as in the SMILES, hydrogens last)

### C[C@H]1CCO1

bond,length (Å)
C1-C2,1.503
C2-C3,1.536
C3-C4,1.532
C4-O5,1.443
O5-C2,1.449

angle,value (degrees)
C1-C2-C3,118.5
C1-C2-O5,112.4
C3-C2-O5,91.1
C2-C3-C4,84.7
C3-C4-O5,91.5
C4-O5-C2,91.2

### CS[C@H]1CCO1

bond,length (Å)
C1-S2,1.800
S2-C3,1.788
C3-C4,1.537
C4-C5,1.531
C5-O6,1.447
O6-C3,1.442

angle,value (degrees)
C1-S2-C3,100.0
S2-C3-C4,120.3
S2-C3-O6,114.3
C4-C3-O6,91.5
C3-C4-C5,84.9
C4-C5-O6,91.6
C5-O6-C3,91.6